## Calculated conformers (gas phase, atoms numbered as in the SMILES, hydrogens last, machine-learned potential, ±0.4 kJ/mol)

### O[C@@H]1C=CCC[C@H]1C(F)(F)F

{"conformer": "1", "shape": "H12-O1-C2-C3 -176°; C6-C7-C8-F9 58°", "energy_above_the_lowest_kj_per_mol": 0.0}
{"conformer": "2", "shape": "H12-O1-C2-C3 -34°; C6-C7-C8-F9 -51°", "energy_above_the_lowest_kj_per_mol": 8.5}
{"conformer": "3", "shape": "H12-O1-C2-C3 -63°; C6-C7-C8-F9 -58°", "energy_above_the_lowest_kj_per_mol": 9.4}

### OCC[C@@H]1NC[C@@H]2C[C@@H]3CCCC[C@@]23N1

{"conformer": "1", "shape": "H16-O1-C2-C3 -47°; O1-C2-C3-C4 68°; C2-C3-C4-N5 -62°; C3 on C4 equatorial; C8 on C7 axial; C13 on C14 axial; C9 on C14 axial; C8 on C9 equatorial; N15 on C14 axial; C7 on C14 equatorial; hydrogen bond O1-H···N5 1.98 Å", "energy_above_the_lowest_kj_per_mol": 0.0}
{"conformer": "2", "shape": "H16-O1-C2-C3 49°; O1-C2-C3-C4 -64°; C2-C3-C4-N5 64°; C3 on C4 equatorial; C8 on C7 axial; C13 on C14 axial; C9 on C14 axial; C8 on C9 equatorial; N15 on C14 axial; C7 on C14 equatorial; hydrogen bond O1-H···N5 2.01 Å", "energy_above_the_lowest_kj_per_mol": 10.6}
{"conformer": "3", "shape": "H16-O1-C2-C3 42°; O1-C2-C3-C4 -78°; C2-C3-C4-N5 38°; C3 on C4 equatorial; C8 on C7 axial; C13 on C14 axial; C9 on C14 axial; C8 on C9 equatorial; N15 on C14 axial; C7 on C14 equatorial; hydrogen bond O1-H···N5 2.09 Å", "energy_above_the_lowest_kj_per_mol": 14.6}
{"conformer": "4", "shape": "H16-O1-C2-C3 176°; O1-C2-C3-C4 54°; C2-C3-C4-N5 179°; C3 on C4 equatorial; C8 on C7 axial; C13 on C14 axial; C9 on C14 axial; C8 on C9 equatorial; N15 on C14 axial; C7 on C14 equatorial", "energy_above_the_lowest_kj_per_mol": 15.7}
{"conformer": "5", "shape": "H16-O1-C2-C3 -70°; O1-C2-C3-C4 -67°; C2-C3-C4-N5 -69°; C3 on C4 equatorial; C8 on C7 axial; C13 on C14 axial; C9 on C14 axial; C8 on C9 equatorial; N15 on C14 axial; C7 on C14 equatorial", "energy_above_the_lowest_kj_per_mol": 16.7}